Isomers, computed (isolated molecules, 298.15 K, machine-learned potential, ±0.9 kJ/mol)

**C6H10BFO3**

isomer: ΔH relative to the lowest isomer listed (kJ/mol)
- C=C[C@@H](OC/C=C/F)B(O)O: 2
- C=C[C@@H](OC/C=C\F)B(O)O: 0

**C7H14O**

- C[C@@H]1CCCCCO1: 9
- CC[C@@H]1CCCOC1: 0

**C9H16OS**

- CC[C@@H]1CCC=C[C@@H]1[S@](C)=O: 6
- CC[C@@H]1CCC=C[C@H]1[S@@](C)=O: 6
- CC[C@@H]1CCC=C[C@@H]1[S@@](C)=O: 5
- CC[C@@H]1CCC=C[C@H]1[S@](C)=O: 0

**C8H15NO2**

- OCC[C@@H]1CCC[C@@H]1/C=N\O: 2
- OCC[C@@H]1CCC[C@@H]1/C=N/O: 2
- OCC[C@@H]1CCC[C@H]1/C=N\O: 1
- OCC[C@@H]1CCC[C@H]1/C=N/O: 0

**C6H8O4S**

- CC(=O)O[C@@H]1C[C@H](S)OC1=O: 2
- CC(=O)O[C@@H]1C[C@@H](S)OC1=O: 0

**C12H17N**

- C=C[C@@H](C#CC)N/C=C\C1CCC1: 7
- C=C[C@@H](C#CC)N/C=C/C1CCC1: 0